## Effects of one substituent, computed (gas phase, 298.15 K, ±0.5 kcal/mol)

### Bond dissociation enthalpy

{"substituent": "tert-butyl", "molecule": "CC(C)(C)c1nc2ccc(C(N)=O)cc2[nH]1", "product": "CC(C)(C)c1nc2c[c]c(C(N)=O)cc2[nH]1 + [H]", "bond_dissociation_enthalpy_kcal_per_mol": 110.9}
{"substituent": "isopropyl", "molecule": "CC(C)c1nc2ccc(C(N)=O)cc2[nH]1", "product": "CC(C)c1nc2c[c]c(C(N)=O)cc2[nH]1 + [H]", "bond_dissociation_enthalpy_kcal_per_mol": 110.9}
{"substituent": "hydroxymethyl", "molecule": "NC(=O)c1ccc2nc(CO)[nH]c2c1", "product": "NC(=O)c1[c]cc2nc(CO)[nH]c2c1 + [H]", "bond_dissociation_enthalpy_kcal_per_mol": 110.9}
{"substituent": "aminomethyl", "molecule": "NCc1nc2ccc(C(N)=O)cc2[nH]1", "product": "NCc1nc2c[c]c(C(N)=O)cc2[nH]1 + [H]", "bond_dissociation_enthalpy_kcal_per_mol": 110.9}
{"substituent": "amino", "molecule": "NC(=O)c1ccc2nc(N)[nH]c2c1", "product": "NC(=O)c1[c]cc2nc(N)[nH]c2c1 + [H]", "bond_dissociation_enthalpy_kcal_per_mol": 111.0}
{"substituent": "acetamido", "molecule": "CC(=O)Nc1nc2ccc(C(N)=O)cc2[nH]1", "product": "CC(=O)Nc1nc2c[c]c(C(N)=O)cc2[nH]1 + [H]", "bond_dissociation_enthalpy_kcal_per_mol": 111.0}
{"substituent": "phenyl", "molecule": "NC(=O)c1ccc2nc(-c3ccccc3)[nH]c2c1", "product": "NC(=O)c1[c]cc2nc(-c3ccccc3)[nH]c2c1 + [H]", "bond_dissociation_enthalpy_kcal_per_mol": 111.0}
{"substituent": "methyl", "molecule": "Cc1nc2ccc(C(N)=O)cc2[nH]1", "product": "Cc1nc2c[c]c(C(N)=O)cc2[nH]1 + [H]", "bond_dissociation_enthalpy_kcal_per_mol": 111.0}
{"substituent": "methoxy", "molecule": "COc1nc2ccc(C(N)=O)cc2[nH]1", "product": "COc1nc2c[c]c(C(N)=O)cc2[nH]1 + [H]", "bond_dissociation_enthalpy_kcal_per_mol": 111.0}
{"substituent": "acetoxy", "molecule": "CC(=O)Oc1nc2ccc(C(N)=O)cc2[nH]1", "product": "CC(=O)Oc1nc2c[c]c(C(N)=O)cc2[nH]1 + [H]", "bond_dissociation_enthalpy_kcal_per_mol": 111.0}
{"substituent": "H", "molecule": "NC(=O)c1ccc2nc[nH]c2c1", "product": "NC(=O)c1[c]cc2nc[nH]c2c1 + [H]", "bond_dissociation_enthalpy_kcal_per_mol": 111.0}
{"substituent": "vinyl", "molecule": "C=Cc1nc2ccc(C(N)=O)cc2[nH]1", "product": "C=Cc1nc2c[c]c(C(N)=O)cc2[nH]1 + [H]", "bond_dissociation_enthalpy_kcal_per_mol": 111.1}
{"substituent": "methylthio", "molecule": "CSc1nc2ccc(C(N)=O)cc2[nH]1", "product": "CSc1nc2c[c]c(C(N)=O)cc2[nH]1 + [H]", "bond_dissociation_enthalpy_kcal_per_mol": 111.1}
{"substituent": "ethynyl", "molecule": "C#Cc1nc2ccc(C(N)=O)cc2[nH]1", "product": "C#Cc1nc2c[c]c(C(N)=O)cc2[nH]1 + [H]", "bond_dissociation_enthalpy_kcal_per_mol": 111.1}
{"substituent": "methoxycarbonyl", "molecule": "COC(=O)c1nc2ccc(C(N)=O)cc2[nH]1", "product": "COC(=O)c1nc2c[c]c(C(N)=O)cc2[nH]1 + [H]", "bond_dissociation_enthalpy_kcal_per_mol": 111.1}
{"substituent": "acetyl", "molecule": "CC(=O)c1nc2ccc(C(N)=O)cc2[nH]1", "product": "CC(=O)c1nc2c[c]c(C(N)=O)cc2[nH]1 + [H]", "bond_dissociation_enthalpy_kcal_per_mol": 111.2}
{"substituent": "formyl", "molecule": "NC(=O)c1ccc2nc(C=O)[nH]c2c1", "product": "NC(=O)c1[c]cc2nc(C=O)[nH]c2c1 + [H]", "bond_dissociation_enthalpy_kcal_per_mol": 111.2}
{"substituent": "trifluoromethyl", "molecule": "NC(=O)c1ccc2nc(C(F)(F)F)[nH]c2c1", "product": "NC(=O)c1[c]cc2nc(C(F)(F)F)[nH]c2c1 + [H]", "bond_dissociation_enthalpy_kcal_per_mol": 111.2}
{"substituent": "methylsulfonyl", "molecule": "CS(=O)(=O)c1nc2ccc(C(N)=O)cc2[nH]1", "product": "CS(=O)(=O)c1nc2c[c]c(C(N)=O)cc2[nH]1 + [H]", "bond_dissociation_enthalpy_kcal_per_mol": 111.3}
{"substituent": "nitro", "molecule": "NC(=O)c1ccc2nc([N+](=O)[O-])[nH]c2c1", "product": "NC(=O)c1[c]cc2nc([N+](=O)[O-])[nH]c2c1 + [H]", "bond_dissociation_enthalpy_kcal_per_mol": 111.4}

{"substituent": "tert-butyl", "molecule": "CC(=O)OCC(N)CC(C)(C)C", "product": "CC(=O)OCC([NH])CC(C)(C)C + [H]", "bond_dissociation_enthalpy_kcal_per_mol": 100.3}
{"substituent": "cyclopropyl", "molecule": "CC(=O)OCC(N)CC1CC1", "product": "CC(=O)OCC([NH])CC1CC1 + [H]", "bond_dissociation_enthalpy_kcal_per_mol": 100.8}
{"substituent": "aminomethyl", "molecule": "CC(=O)OCC(N)CCN", "product": "CC(=O)OCC([NH])CCN + [H]", "bond_dissociation_enthalpy_kcal_per_mol": 100.9}
{"substituent": "benzyl", "molecule": "CC(=O)OCC(N)CCc1ccccc1", "product": "CC(=O)OCC([NH])CCc1ccccc1 + [H]", "bond_dissociation_enthalpy_kcal_per_mol": 100.9}
{"substituent": "phenyl", "molecule": "CC(=O)OCC(N)Cc1ccccc1", "product": "CC(=O)OCC([NH])Cc1ccccc1 + [H]", "bond_dissociation_enthalpy_kcal_per_mol": 101.1}
{"substituent": "ethyl", "molecule": "CCCC(N)COC(C)=O", "product": "CCCC([NH])COC(C)=O + [H]", "bond_dissociation_enthalpy_kcal_per_mol": 101.1}
{"substituent": "H", "molecule": "CC(=O)OCC(C)N", "product": "CC(=O)OCC(C)[NH] + [H]", "bond_dissociation_enthalpy_kcal_per_mol": 101.2}
{"substituent": "ethynyl", "molecule": "C#CCC(N)COC(C)=O", "product": "C#CCC([NH])COC(C)=O + [H]", "bond_dissociation_enthalpy_kcal_per_mol": 101.4}
{"substituent": "methoxycarbonyl", "molecule": "COC(=O)CC(N)COC(C)=O", "product": "COC(=O)CC([NH])COC(C)=O + [H]", "bond_dissociation_enthalpy_kcal_per_mol": 101.4}
{"substituent": "methoxy", "molecule": "COCC(N)COC(C)=O", "product": "COCC([NH])COC(C)=O + [H]", "bond_dissociation_enthalpy_kcal_per_mol": 101.5}
{"substituent": "nitro", "molecule": "CC(=O)OCC(N)C[N+](=O)[O-]", "product": "CC(=O)OCC([NH])C[N+](=O)[O-] + [H]", "bond_dissociation_enthalpy_kcal_per_mol": 101.5}
{"substituent": "acetamido", "molecule": "CC(=O)NCC(N)COC(C)=O", "product": "CC(=O)NCC([NH])COC(C)=O + [H]", "bond_dissociation_enthalpy_kcal_per_mol": 101.7}
{"substituent": "methylsulfonyl", "molecule": "CC(=O)OCC(N)CS(C)(=O)=O", "product": "CC(=O)OCC([NH])CS(C)(=O)=O + [H]", "bond_dissociation_enthalpy_kcal_per_mol": 101.8}
{"substituent": "vinyl", "molecule": "C=CCC(N)COC(C)=O", "product": "C=CCC([NH])COC(C)=O + [H]", "bond_dissociation_enthalpy_kcal_per_mol": 101.8}
{"substituent": "bromo", "molecule": "CC(=O)OCC(N)CBr", "product": "CC(=O)OCC([NH])CBr + [H]", "bond_dissociation_enthalpy_kcal_per_mol": 101.9}
{"substituent": "chloro", "molecule": "CC(=O)OCC(N)CCl", "product": "CC(=O)OCC([NH])CCl + [H]", "bond_dissociation_enthalpy_kcal_per_mol": 102.0}
{"substituent": "acetyl", "molecule": "CC(=O)CC(N)COC(C)=O", "product": "CC(=O)CC([NH])COC(C)=O + [H]", "bond_dissociation_enthalpy_kcal_per_mol": 102.0}
{"substituent": "mercapto", "molecule": "CC(=O)OCC(N)CS", "product": "CC(=O)OCC([NH])CS + [H]", "bond_dissociation_enthalpy_kcal_per_mol": 102.2}
{"substituent": "acetoxy", "molecule": "CC(=O)OCC(N)COC(C)=O", "product": "CC(=O)OCC([NH])COC(C)=O + [H]", "bond_dissociation_enthalpy_kcal_per_mol": 102.5}
{"substituent": "carboxy", "molecule": "CC(=O)OCC(N)CC(=O)O", "product": "CC(=O)OCC([NH])CC(=O)O + [H]", "bond_dissociation_enthalpy_kcal_per_mol": 102.9}

### Proton affinity

{"substituent": "trifluoromethyl", "molecule": "O=C1CC(CO)CN1C(F)(F)F", "product": "OCC1CC(=[OH+])N(C(F)(F)F)C1", "proton_affinity_kcal_per_mol": 206.8}
{"substituent": "nitro", "molecule": "O=C1CC(CO)CN1[N+](=O)[O-]", "product": "O=[N+]([O-])N1CC(CO)CC1=[OH+]", "proton_affinity_kcal_per_mol": 208.1}
{"substituent": "fluoro", "molecule": "O=C1CC(CO)CN1F", "product": "OCC1CC(=[OH+])N(F)C1", "proton_affinity_kcal_per_mol": 209.9}
{"substituent": "chloro", "molecule": "O=C1CC(CO)CN1Cl", "product": "OCC1CC(=[OH+])N(Cl)C1", "proton_affinity_kcal_per_mol": 213.6}
{"substituent": "ethynyl", "molecule": "C#CN1CC(CO)CC1=O", "product": "C#CN1CC(CO)CC1=[OH+]", "proton_affinity_kcal_per_mol": 214.5}
{"substituent": "methylsulfonyl", "molecule": "CS(=O)(=O)N1CC(CO)CC1=O", "product": "CS(=O)(=O)N1CC(CO)CC1=[OH+]", "proton_affinity_kcal_per_mol": 214.7}
{"substituent": "bromo", "molecule": "O=C1CC(CO)CN1Br", "product": "OCC1CC(=[OH+])N(Br)C1", "proton_affinity_kcal_per_mol": 215.2}
{"substituent": "carbamoyl", "molecule": "NC(=O)N1CC(CO)CC1=O", "product": "NC(=O)N1CC(CO)CC1=[OH+]", "proton_affinity_kcal_per_mol": 216.3}
{"substituent": "H", "molecule": "O=C1CC(CO)CN1", "product": "OCC1CNC(=[OH+])C1", "proton_affinity_kcal_per_mol": 217.9}
{"substituent": "mercapto", "molecule": "O=C1CC(CO)CN1S", "product": "OCC1CC(=[OH+])N(S)C1", "proton_affinity_kcal_per_mol": 219.3}
{"substituent": "hydroxymethyl", "molecule": "O=C1CC(CO)CN1CO", "product": "OCC1CC(=[OH+])N(CO)C1", "proton_affinity_kcal_per_mol": 219.9}
{"substituent": "methoxy", "molecule": "CON1CC(CO)CC1=O", "product": "CON1CC(CO)CC1=[OH+]", "proton_affinity_kcal_per_mol": 221.4}
{"substituent": "methylthio", "molecule": "CSN1CC(CO)CC1=O", "product": "CSN1CC(CO)CC1=[OH+]", "proton_affinity_kcal_per_mol": 221.8}
{"substituent": "methyl", "molecule": "CN1CC(CO)CC1=O", "product": "CN1CC(CO)CC1=[OH+]", "proton_affinity_kcal_per_mol": 222.4}
{"substituent": "amino", "molecule": "NN1CC(CO)CC1=O", "product": "NN1CC(CO)CC1=[OH+]", "proton_affinity_kcal_per_mol": 222.9}
{"substituent": "phenyl", "molecule": "O=C1CC(CO)CN1c1ccccc1", "product": "OCC1CC(=[OH+])N(c2ccccc2)C1", "proton_affinity_kcal_per_mol": 223.1}
{"substituent": "ethyl", "molecule": "CCN1CC(CO)CC1=O", "product": "CCN1CC(CO)CC1=[OH+]", "proton_affinity_kcal_per_mol": 223.7}
{"substituent": "tert-butyl", "molecule": "CC(C)(C)N1CC(CO)CC1=O", "product": "CC(C)(C)N1CC(CO)CC1=[OH+]", "proton_affinity_kcal_per_mol": 224.8}
{"substituent": "isopropyl", "molecule": "CC(C)N1CC(CO)CC1=O", "product": "CC(C)N1CC(CO)CC1=[OH+]", "proton_affinity_kcal_per_mol": 225.2}
{"substituent": "aminomethyl", "molecule": "NCN1CC(CO)CC1=O", "product": "NCN1CC(CO)CC1=[OH+]", "proton_affinity_kcal_per_mol": 228.8}